# Bonds broken and formed, calculated (isolated molecules, 298.15 K, bond dissociation enthalpies in kJ/mol, ±2 kJ/mol)

CC=Cc1ccc(C(F)(F)F)cc1 + chloromethane, CCl → methane, C + CC=Cc1ccc(C(F)(F)F)cc1Cl
Broken: H-C in CC=Cc1ccc(C(F)(F)F)cc1 474.7, C-Cl in chloromethane, CCl 349.7
Formed: H-C in methane, C 438.0, C-Cl in CC=Cc1ccc(C(F)(F)F)cc1Cl 403.5
ΔH = 824.4 - 841.5 = -17.1 kJ/mol

CCC=CC(=O)OC + hydrogen sulfide, S → COC(=O)C=CCS + methane, C
Broken: C-C in CCC=CC(=O)OC 307.9, S-H in hydrogen sulfide, S 380.5
Formed: C-S in COC(=O)C=CCS 243.3, C-H in methane, C 438.0
ΔH = 688.4 - 681.3 = 7.1 kJ/mol

CCC=CC(N)=O + hydrogen peroxide, OO → CCC=C(O)C(N)=O + water, O
Broken: C-H in CCC=CC(N)=O 461.3, O-O in hydrogen peroxide, OO 209.5
Formed: C-O in CCC=C(O)C(N)=O 469.6, H-O in water, O 496.4
ΔH = 670.8 - 966.0 = -295.2 kJ/mol